Isomers of C13H16O2 (computed, gas phase, 298.15 K, from a machine-learned potential, ±0.2 kcal/mol)

| isomer | relative enthalpy (kcal/mol) |
| --- | --- |
| Cc1ccc([C@@H](C=O)/C=C\CCO)cc1 | 0.0 |
| Cc1ccc([C@@H](C=O)/C=C/CCO)cc1 | 0.7 |